Calculated positions (Å), a relaxed molecule. Atoms in the order of the SMILES, hydrogens last

atom	x (Å)	y (Å)	z (Å)
C1	-1.237	1.974	-2.048
C2	-2.126	1.380	-1.242
C3	-3.548	1.857	-1.146
C4	-1.801	0.198	-0.434
C5	-0.657	-0.041	0.239
C6	0.445	0.886	0.396
C7	1.676	0.570	0.849
C8	2.175	-0.772	1.111
C9	1.871	-1.966	0.499
C10	2.601	-3.063	1.022
C11	3.458	-2.694	2.021
S12	3.378	-1.014	2.325
H13	-0.232	1.593	-2.155
H14	-1.513	2.838	-2.637
H15	-3.795	2.135	-0.121
H16	-4.236	1.061	-1.437
H17	-3.720	2.715	-1.792
H18	-2.589	-0.545	-0.356
H19	-0.570	-0.984	0.765
H20	0.243	1.927	0.177
H21	2.374	1.379	1.029
H22	1.176	-2.039	-0.323
H23	2.504	-4.077	0.666
H24	4.125	-3.319	2.589

SMILES: C=C(C)/C=C\C=C/c1cccs1